Isomers, calculated (isolated molecules, 298.15 K, from a machine-learned potential, ±0.2 kcal/mol):

C11H18F4O:

isomer	ΔH relative to the lowest isomer listed (kcal/mol)
CC(C)[C@H]1CC[C@@H](C(F)(F)F)[C@H]1O[C@H](C)F	3.8
CC(C)[C@H]1CC[C@H](C(F)(F)F)[C@@H]1O[C@H](C)F	2.7
CC(C)[C@H]1CC[C@@H](C(F)(F)F)[C@H]1O[C@@H](C)F	1.5
CC(C)[C@H]1CC[C@H](C(F)(F)F)[C@H]1O[C@@H](C)F	0.0

C8H16FNO3S:

isomer	ΔH relative to the lowest isomer listed (kcal/mol)
CS(=O)(=O)[C@]1(O)C[C@@H](F)C[C@@H](CN)C1	1.5
CS(=O)(=O)[C@]1(O)C[C@H](F)C[C@@H](CN)C1	1.2
CS(=O)(=O)[C@]1(O)C[C@@H](F)C[C@H](CN)C1	1.2
CS(=O)(=O)[C@]1(O)C[C@H](F)C[C@H](CN)C1	0.0

C7H12N2O2:

isomer	ΔH relative to the lowest isomer listed (kcal/mol)
CO/C(CCCO)=N\CC#N	2.6
CO/C(CCCO)=N/CC#N	0.0

C4H13OPSi:

isomer	ΔH relative to the lowest isomer listed (kcal/mol)
COC[SiH2]P(C)C	38.4
CP(C)C[SiH2]CO	25.0
C[Si](C)(C)[P@H]CO	7.7
CO[SiH2]CP(C)C	0.0